Proton affinity by substituent (calculated, isolated molecules, 298.15 K, from a machine-learned potential, ±1.9 kJ/mol)

substituent	molecule	product	proton affinity (kJ/mol)
nitro	CC(=O)C(=O)[N+](=O)[O-]	CC(=O)C(=[OH+])[N+](=O)[O-]	663.1
formyl	CC(=O)C(=O)C=O	CC(=O)C(=[OH+])C=O	735.5
H	CC(=O)C=O	CC(=O)C=[OH+]	739.1
carboxy	CC(=O)C(=O)C(=O)O	CC(=O)C(=[OH+])C(=O)O	741.0
trifluoromethoxy	CC(=O)C(=O)OC(F)(F)F	CC(=O)C(=[OH+])OC(F)(F)F	745.1
propargyl	C#CCC(=O)C(C)=O	C#CCC(=[OH+])C(C)=O	785.0
allyl	C=CCC(=O)C(C)=O	C=CCC(=[OH+])C(C)=O	802.3
tert-butyl	CC(=O)C(=O)C(C)(C)C	CC(=O)C(=[OH+])C(C)(C)C	810.1
methoxy	COC(=O)C(C)=O	COC(=[OH+])C(C)=O	814.2
benzyl	CC(=O)C(=O)Cc1ccccc1	CC(=O)C(=[OH+])Cc1ccccc1	817.8
4-chlorophenyl	CC(=O)C(=O)c1ccc(Cl)cc1	CC(=O)C(=[OH+])c1ccc(Cl)cc1	835.4